# Tautomers, calculated (gas phase, 298.15 K, machine-learned potential, ±0.5 kcal/mol)

| tautomer A | tautomer B | ΔH (A to B) (kcal/mol) | ΔG (A to B) (kcal/mol) | B at equilibrium (%) |
| --- | --- | --- | --- | --- |
| C=C(O)Cc1ccc(C)cc1 | CC(O)=Cc1ccc(C)cc1 | -4.2 | -4.0 | >99 |
| C=C(O)Cc1ccc(C)cc1 | CC(=O)Cc1ccc(C)cc1 | -11.3 | -11.9 | >99 |
| C=C(O)Cc1ccc(F)cc1 | CC(=O)Cc1ccc(F)cc1 | -11.1 | -11.7 | >99 |
| C=C(O)Cc1ccc(F)cc1 | CC(O)=Cc1ccc(F)cc1 | -3.9 | -3.8 | >99 |
| C=C(O)Cc1ccc(OC)cc1 | COc1ccc(CC(C)=O)cc1 | -11.4 | -12.0 | >99 |
| C=C(O)Cc1ccc(OC)cc1 | COc1ccc(C=C(C)O)cc1 | -4.1 | -4.1 | >99 |
| C=C(O)Cc1ccco1 | CC(=O)Cc1ccco1 | -11.8 | -12.7 | >99 |
| C=C(O)Cc1ccco1 | CC(O)=Cc1ccco1 | -8.6 | -8.4 | >99 |
| C=CC=C(O)CC1CC1 | CC=CC(O)=CC1CC1 | -2.3 | -2.5 | 99 |
| C=CC=C(O)CC1CC1 | C=CCC(O)=CC1CC1 | 3.3 | 3.0 | <1 |
| C=CC=C(O)CC1CC1 | C=CCC(=O)CC1CC1 | -5.2 | -6.0 | >99 |
| C=CC=C(O)CC1CC1 | CC=CC(=O)CC1CC1 | -9.2 | -10.0 | >99 |
| C=CC=C(O)Cc1cccs1 | C=CCC(O)=Cc1cccs1 | 0.9 | 0.8 | 20 |
| C=CC=C(O)Cc1cccs1 | CC=CC(O)=Cc1cccs1 | -2.0 | -2.2 | 98 |
| C=CC=C(O)Cc1cccs1 | C=CCC(=O)Cc1cccs1 | -4.9 | -5.4 | >99 |
| C=CC=C(O)Cc1cccs1 | CC=CC(=O)Cc1cccs1 | -8.8 | -9.2 | >99 |